# Calculated conformers (gas phase, atoms numbered as in the SMILES, hydrogens last, machine-learned potential, ±0.4 kJ/mol)

## c1ccc(CCC[C@@H]2CC[C@H]3CC[C@@H]3C2)cc1

conformer  shape                                                                                                                                       relative energy (kJ/mol)
1          C3-C4-C5-C6 71°; C4-C5-C6-C7 60°; C5-C6-C7-C8 59°; C6-C7-C8-C9 -177°; C7 on C8 equatorial; C12 on C11 equatorial; C13 on C14 equatorial     0.00
2          C3-C4-C5-C6 110°; C4-C5-C6-C7 -61°; C5-C6-C7-C8 -59°; C6-C7-C8-C9 -56°; C7 on C8 equatorial; C12 on C11 equatorial; C13 on C14 equatorial   0.72
3          C3-C4-C5-C6 89°; C4-C5-C6-C7 180°; C5-C6-C7-C8 176°; C6-C7-C8-C9 -173°; C7 on C8 equatorial; C12 on C11 equatorial; C13 on C14 equatorial   0.86
4          C3-C4-C5-C6 107°; C4-C5-C6-C7 -61°; C5-C6-C7-C8 177°; C6-C7-C8-C9 -170°; C7 on C8 equatorial; C12 on C11 equatorial; C13 on C14 equatorial  0.93
5          C3-C4-C5-C6 87°; C4-C5-C6-C7 176°; C5-C6-C7-C8 59°; C6-C7-C8-C9 -178°; C7 on C8 equatorial; C12 on C11 equatorial; C13 on C14 equatorial    1.39

## c1ccc(CCC[C@@H]2CC[C@@H]3NCN[C@@H]4CNC[C@@]234)cc1

conformer  shape                                                                                                                                                          relative energy (kJ/mol)
1          C3-C4-C5-C6 -77°; C4-C5-C6-C7 -64°; C5-C6-C7-C8 175°; C6-C7-C8-C9 -67°; C10 on C11 equatorial; C16 on C15 equatorial; C18 on C19 equatorial; C8 on C19 axial   0.00
2          C3-C4-C5-C6 -84°; C4-C5-C6-C7 -172°; C5-C6-C7-C8 -63°; C6-C7-C8-C9 -64°; C10 on C11 equatorial; C16 on C15 equatorial; C18 on C19 equatorial; C8 on C19 axial  5.93
3          C3-C4-C5-C6 83°; C4-C5-C6-C7 63°; C5-C6-C7-C8 178°; C6-C7-C8-C9 -70°; C10 on C11 equatorial; C16 on C15 equatorial; C18 on C19 equatorial; C8 on C19 axial     6.39
4          C3-C4-C5-C6 84°; C4-C5-C6-C7 180°; C5-C6-C7-C8 179°; C6-C7-C8-C9 -68°; C10 on C11 equatorial; C16 on C15 equatorial; C18 on C19 equatorial; C8 on C19 axial    8.05

## c1ccc(CCC[C@@H]2CC[C@@H]3NCN[C@@H]4CNC[C@]234)cc1

conformer  shape                                                                                                                                                           relative energy (kJ/mol)
1          C3-C4-C5-C6 -63°; C4-C5-C6-C7 -50°; C5-C6-C7-C8 -62°; C6-C7-C8-C9 -67°; C10 on C11 equatorial; C16 on C15 equatorial; C18 on C19 axial; C8 on C19 equatorial    0.00
2          C3-C4-C5-C6 90°; C4-C5-C6-C7 179°; C5-C6-C7-C8 -178°; C6-C7-C8-C9 -60°; C10 on C11 equatorial; C16 on C15 equatorial; C18 on C19 axial; C8 on C19 equatorial    2.21
3          C3-C4-C5-C6 70°; C4-C5-C6-C7 59°; C5-C6-C7-C8 -86°; C6-C7-C8-C9 -60°; C10 on C11 equatorial; C16 on C15 equatorial; C18 on C19 axial; C8 on C19 equatorial      2.70
4          C3-C4-C5-C6 76°; C4-C5-C6-C7 -177°; C5-C6-C7-C8 -63°; C6-C7-C8-C9 -55°; C10 on C11 equatorial; C16 on C15 equatorial; C18 on C19 axial; C8 on C19 equatorial    3.51
5          C3-C4-C5-C6 82°; C4-C5-C6-C7 -180°; C5-C6-C7-C8 -173°; C6-C7-C8-C9 -143°; C10 on C11 equatorial; C16 on C15 equatorial; C18 on C19 axial; C8 on C19 equatorial  6.35

## c1ccc(CCC[C@@H]2CC[C@@H]3NCN[C@H]4CNC[C@@]234)cc1

conformer  shape                                                                                                                                                    relative energy (kJ/mol)
1          C3-C4-C5-C6 -70°; C4-C5-C6-C7 -58°; C5-C6-C7-C8 -62°; C6-C7-C8-C9 -57°; C10 on C11 equatorial; C16 on C15 axial; C18 on C19 equatorial; C8 on C19 axial  0.00
2          C3-C4-C5-C6 -101°; C4-C5-C6-C7 61°; C5-C6-C7-C8 179°; C6-C7-C8-C9 -61°; C10 on C11 equatorial; C16 on C15 axial; C18 on C19 equatorial; C8 on C19 axial  0.12
3          C3-C4-C5-C6 75°; C4-C5-C6-C7 -180°; C5-C6-C7-C8 -64°; C6-C7-C8-C9 -54°; C10 on C11 equatorial; C16 on C15 axial; C18 on C19 equatorial; C8 on C19 axial  3.60
4          C3-C4-C5-C6 -70°; C4-C5-C6-C7 -58°; C5-C6-C7-C8 -62°; C6-C7-C8-C9 -58°                                                                                   10.20
5          C3-C4-C5-C6 -69°; C4-C5-C6-C7 -59°; C5-C6-C7-C8 -178°; C6-C7-C8-C9 -54°                                                                                  10.81

## c1ccc(CCC[C@@H]2CC[C@@H]3NCN[C@H]4CNC[C@]234)cc1

conformer  shape                                                                    relative energy (kJ/mol)
1          C3-C4-C5-C6 115°; C4-C5-C6-C7 -49°; C5-C6-C7-C8 -59°; C6-C7-C8-C9 -67°   0.00
2          C3-C4-C5-C6 -98°; C4-C5-C6-C7 65°; C5-C6-C7-C8 -176°; C6-C7-C8-C9 -62°   0.61
3          C3-C4-C5-C6 -81°; C4-C5-C6-C7 -65°; C5-C6-C7-C8 -180°; C6-C7-C8-C9 -63°  0.77
4          C3-C4-C5-C6 86°; C4-C5-C6-C7 178°; C5-C6-C7-C8 -178°; C6-C7-C8-C9 -63°   3.96
5          C3-C4-C5-C6 120°; C4-C5-C6-C7 -75°; C5-C6-C7-C8 69°; C6-C7-C8-C9 -155°   6.19

## c1ccc(CCCC2CCCC2)cc1

conformer  shape                                                                    relative energy (kJ/mol)
1          C3-C4-C5-C6 105°; C4-C5-C6-C7 -64°; C5-C6-C7-C8 -177°; C6-C7-C8-C9 -64°  0.00
2          C3-C4-C5-C6 -105°; C4-C5-C6-C7 64°; C5-C6-C7-C8 180°; C6-C7-C8-C9 -180°  0.38
3          C3-C4-C5-C6 89°; C4-C5-C6-C7 -180°; C5-C6-C7-C8 178°; C6-C7-C8-C9 63°    0.40
4          C3-C4-C5-C6 69°; C4-C5-C6-C7 61°; C5-C6-C7-C8 62°; C6-C7-C8-C9 175°      0.55
5          C3-C4-C5-C6 91°; C4-C5-C6-C7 -175°; C5-C6-C7-C8 -61°; C6-C7-C8-C9 -176°  1.67